Computed isomers (isolated molecules, 298.15 K):

C11H13F3O (±3 kJ/mol)

isomer: ΔH relative to the lowest isomer listed (kJ/mol)
FC(F)(F)[C@H]1CC[C@H](c2ccco2)CC1: 29.6
CC(C)[C@@H](OC(F)(F)F)c1ccccc1: 0.0
CC(C)(C)c1ccc(OC(F)(F)F)cc1: 7.5
FC(F)(F)O/C=C/C=C/C=C/C1CCC1: 238.6
C=Cc1oc(C(F)(F)F)cc1C(C)(C)C: 112.6
COc1ccc(CCCC(F)(F)F)cc1: 35.8
C#CC[C@@H](C=C)C[C@@H](C=C)OC(F)(F)F: 302.8
CC(C)COc1cccc(C(F)(F)F)c1: 34.4

C11H10F2O (±1 kJ/mol)

FC(F)/C=C/C=C/C=C\c1ccco1: 3.9
FC(F)/C=C/C=C\C=C\c1ccco1: 6.2
FC(F)/C=C/C=C/C=C/c1ccco1: 0.0
FC(F)/C=C/C=C\C=C/c1ccco1: 12.4

C18H25F2NO (±1.3 kJ/mol)

C=C[C@@H]1C[C@H](C(F)F)CN[C@@H]1C#C[C@H]1CCC[C@@H]2COC[C@@H]21: 0.0
C=C[C@@H]1C[C@@H](C(F)F)CN[C@@H]1C#C[C@H]1CCC[C@H]2COC[C@@H]21: 21.2
C=C[C@@H]1C[C@@H](C(F)F)CN[C@H]1C#C[C@@H]1CCC[C@@H]2COC[C@H]21: 6.2